## Calculated bonds broken and formed (gas phase, 298.15 K, bond dissociation enthalpies in kcal/mol, ±0.5 kcal/mol)

NC(=O)CC(=O)OC(=O)CCF + chlorine (ClCl) -> NC(=O)Cl + O=C(CCl)OC(=O)CCF: ΔH -20.4 kcal/mol
  broken: C-C in NC(=O)CC(=O)OC(=O)CCF 81.8, Cl-Cl in chlorine (ClCl) 57.8
  formed: C-Cl in NC(=O)Cl 84.4, C-Cl in O=C(CCl)OC(=O)CCF 75.6

CC(=O)CCC(O)C#N + ammonia (N) -> acetamide (CC(N)=O) + CCC(O)C#N: ΔH -6.0 kcal/mol
  broken: C-C in CC(=O)CCC(O)C#N 86.2, N-H in ammonia (N) 107.2
  formed: C-N in acetamide (CC(N)=O) 98.0, C-H in CCC(O)C#N 101.4